Geometry, calculated (isolated molecules, Å, at the energy minimum)

CC(=O)Oc1cccc(O)c1, C8H8O3

19
CC(=O)Oc1cccc(O)c1 C8H8O3
C 2.6394 -2.3333 -0.5747
C 1.3002 -1.6635 -0.6151
O 0.3598 -2.0050 -1.2745
O 1.2993 -0.5918 0.2260
C 0.1426 0.1680 0.3642
C -0.2560 0.4563 1.6578
C -1.3587 1.2836 1.8447
C -2.0510 1.8050 0.7624
C -1.6294 1.4959 -0.5268
O -2.3422 2.0254 -1.5604
C -0.5241 0.6808 -0.7395
H 2.6461 -3.1657 -1.2686
H 2.8387 -2.6849 0.4353
H 3.4157 -1.6172 -0.8342
H 0.2944 0.0443 2.4896
H -1.6821 1.5210 2.8477
H -2.9127 2.4417 0.8949
H -1.9808 1.7037 -2.3887
H -0.1992 0.4357 -1.7399

Rotational constants (GHz): 2.349, 0.696, 0.567

O/N=C\COc1ncon1, C4H5N3O3

15
O/N=C\COc1ncon1 C4H5N3O3
O 2.0461 -0.2851 -2.6845
N 1.0567 0.6482 -3.0288
C 0.2557 0.8095 -2.0524
C 0.3688 0.1027 -0.7449
O -0.7188 0.5745 0.0588
C -0.7976 0.0208 1.2567
N -1.8030 0.3919 2.1117
C -1.5392 -0.3531 3.1315
O -0.4778 -1.1423 2.9944
N 0.0312 -0.8846 1.7079
H 2.5812 -0.3263 -3.4797
H -0.5522 1.5103 -2.2082
H 0.3029 -0.9787 -0.8705
H 1.3194 0.3200 -0.2564
H -2.0733 -0.4077 4.0644

Rotational constants (GHz): 5.165, 0.585, 0.527

C1C[C@@H]2CC[C@@H](SC[C@@H]3CC[C@@H]4CC[C@@H]43)C[C@@H]2C1, C17H28S

46
C1C[C@@H]2CC[C@@H](SC[C@@H]3CC[C@@H]4CC[C@@H]43)C[C@@H]2C1 C17H28S
C 3.4870 -0.4243 -2.4295
C 2.8637 -0.1790 -3.8196
C 1.3619 -0.0731 -3.5585
C 0.9626 1.3079 -3.0431
C -0.4584 1.3143 -2.4900
C -0.5748 0.3204 -1.3390
S -2.2590 0.4382 -0.6773
C -2.1967 -0.7310 0.7039
C -1.1205 -0.4467 1.7367
C -1.1882 -1.3696 2.9596
C -0.2557 -0.6866 3.9626
C -0.5418 0.8036 3.7824
C -1.8904 1.2862 4.3693
C -2.4678 1.4435 2.9423
C -1.1254 0.9605 2.3391
C -0.2269 -1.0863 -1.8129
C 1.1388 -1.1540 -2.4929
C 2.3491 -1.0012 -1.5550
H 3.8607 0.5069 -2.0055
H 4.3356 -1.1031 -2.4917
H 3.0580 -1.0325 -4.4712
H 3.2690 0.7064 -4.3102
H 0.7772 -0.2901 -4.4566
H 1.6530 1.6219 -2.2537
H 1.0597 2.0380 -3.8491
H -0.7358 2.3125 -2.1478
H -1.1657 1.0324 -3.2763
H 0.1114 0.6354 -0.5487
H -2.0987 -1.7475 0.3212
H -3.1868 -0.6567 1.1562
H -0.1399 -0.6002 1.2716
H -0.8996 -2.3953 2.7316
H -2.2115 -1.3929 3.3460
H -0.4101 -1.0194 4.9897
H 0.7815 -0.9015 3.6954
H 0.3098 1.4312 4.0366
H -2.3943 0.5424 4.9871
H -1.8271 2.2144 4.9331
H -3.3267 0.8094 2.7259
H -2.7265 2.4638 2.6699
H -0.6463 1.6892 1.6888
H -0.2536 -1.7895 -0.9769
H -1.0036 -1.3998 -2.5159
H 1.2218 -2.1252 -2.9898
H 2.6166 -1.9545 -1.1008
H 2.1143 -0.3186 -0.7371

Rotational constants (GHz): 0.727, 0.197, 0.178

C1C[C@@H]2CC[C@@H](SC[C@@H]3CC[C@H]4CC[C@H]43)C[C@@H]2C1, C17H28S

46
C1C[C@@H]2CC[C@@H](SC[C@@H]3CC[C@H]4CC[C@H]43)C[C@@H]2C1 C17H28S
C -4.1725 -0.6107 -1.0118
C -4.0373 0.3423 -2.2178
C -2.8529 1.2419 -1.8686
C -1.5147 0.5585 -2.1401
C -0.3535 1.3201 -1.5083
C -0.5453 1.4232 -0.0011
S 0.7638 2.3666 0.8263
C 2.2361 1.3825 0.4533
C 2.2145 -0.0481 0.9602
C 2.0577 -0.2067 2.4730
C 2.4482 -1.6680 2.7389
C 3.4876 -1.9903 1.6534
C 3.0735 -2.9020 0.4667
C 3.4860 -1.7827 -0.5202
C 3.5205 -0.7944 0.6636
C -1.8613 2.1244 0.3290
C -3.0592 1.4852 -0.3681
C -3.4818 0.1079 0.1712
H -3.6845 -1.5626 -1.2173
H -5.2166 -0.8337 -0.7996
H -4.9383 0.9501 -2.3159
H -3.8976 -0.1902 -3.1590
H -2.8803 2.1849 -2.4211
H -1.5340 -0.4615 -1.7421
H -1.3661 0.4669 -3.2181
H 0.5903 0.8232 -1.7398
H -0.2955 2.3314 -1.9217
H -0.5554 0.4183 0.4293
H 2.4307 1.4070 -0.6200
H 3.0481 1.9284 0.9393
H 1.3969 -0.5905 0.4704
H 1.0621 0.0519 2.8296
H 2.7651 0.4653 2.9690
H 1.5777 -2.3183 2.6307
H 2.8323 -1.8098 3.7480
H 4.4619 -2.2595 2.0574
H 3.5926 -3.8529 0.3706
H 2.0000 -3.0911 0.4623
H 4.4761 -1.9558 -0.9381
H 2.7978 -1.5509 -1.3333
H 4.3739 -0.1163 0.7191
H -2.0126 2.1328 1.4108
H -1.7779 3.1683 0.0123
H -3.9116 2.1625 -0.2601
H -4.1356 0.2084 1.0364
H -2.6089 -0.4564 0.5013

Rotational constants (GHz): 0.644, 0.195, 0.180

C1C[C@@H]2CC[C@H](SC[C@@H]3CC[C@H]4CC[C@@H]43)C[C@H]2C1, C17H28S

46
C1C[C@@H]2CC[C@H](SC[C@@H]3CC[C@H]4CC[C@@H]43)C[C@H]2C1 C17H28S
C -3.5008 1.4642 3.4407
C -2.0121 1.0736 3.6222
C -1.8261 -0.1363 2.7131
C -0.4226 -0.4990 2.2670
C -0.4876 -1.6614 1.2748
C -1.4167 -1.3876 0.0866
S -0.7621 -0.1067 -1.0335
C 0.5576 -1.0480 -1.8370
C 1.2483 -0.1749 -2.8731
C 2.3317 -0.9855 -3.6889
C 3.7570 -0.4297 -3.3385
C 3.4500 0.2374 -2.0146
C 3.8593 1.5029 -1.2177
C 2.3269 1.6945 -0.9590
C 2.1309 0.9201 -2.2869
C -2.8117 -0.9566 0.5557
C -2.7128 0.2095 1.5211
C -3.9938 0.6921 2.1913
H -3.6058 2.5391 3.3041
H -4.0887 1.1980 4.3177
H -1.7540 0.8698 4.6608
H -1.3624 1.8808 3.2764
H -2.2736 -1.0130 3.2033
H 0.2069 -0.7739 3.1158
H 0.0370 0.3691 1.7858
H -0.8670 -2.5490 1.7931
H 0.5111 -1.9142 0.9157
H -1.5071 -2.2935 -0.5169
H 0.1189 -1.9266 -2.3140
H 1.2749 -1.3907 -1.0887
H 0.4869 0.2193 -3.5475
H 2.2727 -2.0410 -3.4169
H 2.1367 -0.9236 -4.7584
H 4.4984 -1.2266 -3.3085
H 4.0740 0.3066 -4.0784
H 3.2717 -0.5438 -1.2666
H 4.2421 2.2906 -1.8662
H 4.5141 1.3785 -0.3585
H 2.0016 1.1159 -0.0953
H 1.9348 2.7064 -0.8924
H 2.3222 1.6450 -3.0865
H -3.4351 -0.7174 -0.3074
H -3.2754 -1.8029 1.0742
H -2.2477 1.0597 1.0056
H -4.5891 -0.1743 2.4902
H -4.6135 1.3029 1.5362

Rotational constants (GHz): 0.838, 0.180, 0.166

CC#CC/C(Cc1ccccc1)=N/O, C12H13NO

27
CC#CC/C(Cc1ccccc1)=N/O C12H13NO
C -4.2480 -1.5988 -0.6162
C -2.9466 -1.0904 -1.0411
C -1.8769 -0.6725 -1.4099
C -0.5777 -0.1488 -1.8356
C -0.2344 1.1537 -1.1597
C -0.2120 1.1986 0.3416
C 0.9547 0.4012 0.8741
C 2.2546 0.8888 0.7279
C 3.3389 0.1541 1.1907
C 3.1374 -1.0804 1.8022
C 1.8469 -1.5747 1.9458
C 0.7614 -0.8370 1.4815
N 0.0614 2.1152 -1.9462
O 0.4327 3.2801 -1.2453
H -5.0409 -1.1984 -1.2450
H -4.2773 -2.6847 -0.6815
H -4.4563 -1.3151 0.4137
H -0.5610 0.0074 -2.9128
H 0.1986 -0.8790 -1.5920
H -0.1528 2.2314 0.6728
H -1.1455 0.7679 0.7052
H 2.4077 1.8468 0.2474
H 4.3407 0.5434 1.0753
H 3.9810 -1.6512 2.1631
H 1.6829 -2.5332 2.4179
H -0.2436 -1.2247 1.5894
H 0.5743 3.9005 -1.9632

Rotational constants (GHz): 0.841, 0.465, 0.326